**Enthalpies of homolysis of CC(=O)CCOC=CS, calculated (isolated molecules, 298.15 K, from a machine-learned potential, ±2 kJ/mol)**

bond,radicals formed,enthalpy of homolysis (kJ/mol)
C-C,[CH3] (methyl radical) + O=[C]CCOC=CS,360.1
C-C,C[C]=O (acetyl radical) + [CH2]COC=CS,354.5
C-C,[CH2]C(C)=O + [CH2]OC=CS,345.1
C-O,[CH2]CC(C)=O + [O]C=CS,225.4
C-O,CC(=O)CC[O] + [CH]=CS,422.1
C-S,[CH]=COCCC(C)=O + [SH] (sulfanyl radical),366.2
C-H,[CH2]C(=O)CCOC=CS + [H] (hydrogen atom),405.3
C-H,CC(=O)[CH]COC=CS + [H] (hydrogen atom),393.4
C-H,CC(=O)C[CH]OC=CS + [H] (hydrogen atom),402.9
C-H,CC(=O)CCO[C]=CS + [H] (hydrogen atom),448.6
C-H,CC(=O)CCOC=[C]S + [H] (hydrogen atom),437.5
S-H,CC(=O)CCOC=C[S] + [H] (hydrogen atom),318.1